**Reaction energies, computed (isolated molecules, 298.15 K, ±0.9 kcal/mol)**

reaction: type; ΔH (kcal/mol); ΔG (kcal/mol)
COC(OC(F)(F)F)c1nnc[nH]1 + ClCl -> COC(Cl)(OC(F)(F)F)c1nnc[nH]1 + Cl: chlorination of a saturated carbon; -24.3; -23.2
COC(OC(F)(F)F)c1nnc[nH]1 + O[N+](=O)[O-] -> COC(OC(F)(F)F)c1nnc([N+](=O)[O-])[nH]1 + O: nitration of the aromatic ring with nitric acid; -21.5; -19.8
COC(Oc1c(NC(C)=O)cc(C)c(C)c1[N+](=O)[O-])OC(F)(F)F + 3 [H][H] -> COC(Oc1c(NC(C)=O)cc(C)c(C)c1N)OC(F)(F)F + 2 O: reduction of the nitro group with hydrogen; -114.7; -111.3
COC(Oc1c(NC(C)=O)cc(C)c(C)c1[N+](=O)[O-])OC(F)(F)F + O[N+](=O)[O-] -> COC(Oc1c(NC(C)=O)c([N+](=O)[O-])c(C)c(C)c1[N+](=O)[O-])OC(F)(F)F + O: nitration of the aromatic ring with nitric acid; -18.9; -17.3
COC(Oc1ccccc1)c1ccnnc1C + ClCl -> COC(Oc1ccccc1)c1ccnnc1CCl + Cl: chlorination of a saturated carbon; -26.5; -25.2
COC(Oc1ccccc1)c1ccnnc1C + C -> COCOc1ccccc1 + Cc1ccnnc1C: exchange of groups with methane; 3.7; 1.0